## Computed reaction thermochemistry (gas phase, 298.15 K, machine-learned potential, ±3 kJ/mol)

reaction: reaction enthalpy (kJ/mol) | ΔG (kJ/mol)
CC(C)CC(=O)CC(=O)O ⇌ CC(=O)CC(C)C + carbon dioxide (O=C=O): -36.9 | -84.9
CC(C)CC(=O)CC(=O)O + hydrogen cyanide (C#N) ⇌ CC(C)CC(O)(C#N)CC(=O)O: -45.4 | 3.4
CC(C)CC(=O)CC(=O)O + chlorine (ClCl) ⇌ CC(C)CC(=O)C(Cl)C(=O)O + hydrogen chloride (Cl): -94.8 | -93.6
CC(C)CC(=O)CC(=O)O + chlorine (ClCl) ⇌ CC(C)(Cl)CC(=O)CC(=O)O + hydrogen chloride (Cl): -133.2 | -130.1
CC(C)CC(=O)CCO + hydroxylamine (NO) ⇌ CC(C)CC(CCO)=NO + water (O): -41.7 | -33.1
CC(C)CC(=O)CCO + methylamine (CN) ⇌ CN=C(CCO)CC(C)C + water (O): -2.3 | 6.1
CC(C)CC(=O)CCO + hydrogen ([H][H]) ⇌ CC(C)CC(O)CCO: -53.3 | -16.2
CC(C)CC(=O)CCO + methane (C) ⇌ CCC(=O)CC(C)C + methanol (CO): 31.2 | 19.9